# Calculated conformers (isolated molecules, atoms numbered as in the SMILES, hydrogens last, ±0.004 eV)

## COC(=O)C[C@@H](N=O)[S@@](C)=O

conformer: shape, ΔE (eV)
- 1: C1-O2-C3-O4 -1°; O2-C3-C5-C6 -161°; C3-C5-C6-N7 65°; C5-C6-N7-O8 9°; C5-C6-S9-C10 -176°, 0.000
- 2: C1-O2-C3-O4 -1°; O2-C3-C5-C6 165°; C3-C5-C6-N7 162°; C5-C6-N7-O8 16°; C5-C6-S9-C10 -178°, 0.013
- 3: C1-O2-C3-O4 0°; O2-C3-C5-C6 -162°; C3-C5-C6-N7 77°; C5-C6-N7-O8 -6°; C5-C6-S9-C10 -71°, 0.015
- 4: C1-O2-C3-O4 4°; O2-C3-C5-C6 150°; C3-C5-C6-N7 160°; C5-C6-N7-O8 2°; C5-C6-S9-C10 -82°, 0.060
- 5: C1-O2-C3-O4 2°; O2-C3-C5-C6 25°; C3-C5-C6-N7 60°; C5-C6-N7-O8 10°; C5-C6-S9-C10 -175°, 0.062

## COC(=O)C[C@@H](N=O)[S@](C)=O

- 1: C1-O2-C3-O4 3°; O2-C3-C5-C6 160°; C3-C5-C6-N7 172°; C5-C6-N7-O8 -159°; C5-C6-S9-C10 119°, 0.000
- 2: C1-O2-C3-O4 0°; O2-C3-C5-C6 -175°; C3-C5-C6-N7 73°; C5-C6-N7-O8 -149°; C5-C6-S9-C10 160°, 0.005
- 3: C1-O2-C3-O4 0°; O2-C3-C5-C6 158°; C3-C5-C6-N7 -64°; C5-C6-N7-O8 5°; C5-C6-S9-C10 -117°, 0.025
- 4: C1-O2-C3-O4 0°; O2-C3-C5-C6 3°; C3-C5-C6-N7 70°; C5-C6-N7-O8 -144°; C5-C6-S9-C10 164°, 0.060
- 5: C1-O2-C3-O4 -6°; O2-C3-C5-C6 -42°; C3-C5-C6-N7 169°; C5-C6-N7-O8 7°; C5-C6-S9-C10 169°, 0.066

## COC(=O)C[C@@H](N=O)SC

- 1: C1-O2-C3-O4 0°; O2-C3-C5-C6 151°; C3-C5-C6-N7 168°; C5-C6-N7-O8 -143°; C5-C6-S9-C10 166°, 0.000
- 2: C1-O2-C3-O4 -1°; O2-C3-C5-C6 -157°; C3-C5-C6-N7 65°; C5-C6-N7-O8 2°; C5-C6-S9-C10 164°, 0.005
- 3: C1-O2-C3-O4 1°; O2-C3-C5-C6 19°; C3-C5-C6-N7 63°; C5-C6-N7-O8 -146°; C5-C6-S9-C10 172°, 0.010
- 4: C1-O2-C3-O4 2°; O2-C3-C5-C6 25°; C3-C5-C6-N7 58°; C5-C6-N7-O8 19°; C5-C6-S9-C10 -56°, 0.031
- 5: C1-O2-C3-O4 0°; O2-C3-C5-C6 149°; C3-C5-C6-N7 163°; C5-C6-N7-O8 5°; C5-C6-S9-C10 156°, 0.031

## COC(=O)C[C@@H](N=O)c1ccc(F)cc1

- 1: C1-O2-C3-O4 -1°; O2-C3-C5-C6 -155°; C3-C5-C6-N7 65°; C5-C6-N7-O8 3°; C5-C6-C9-C10 -61°, 0.000
- 2: C1-O2-C3-O4 0°; O2-C3-C5-C6 146°; C3-C5-C6-N7 170°; C5-C6-N7-O8 7°; C5-C6-C9-C10 109°, 0.011
- 3: C1-O2-C3-O4 0°; O2-C3-C5-C6 153°; C3-C5-C6-N7 175°; C5-C6-N7-O8 -111°; C5-C6-C9-C10 113°, 0.030
- 4: C1-O2-C3-O4 -1°; O2-C3-C5-C6 161°; C3-C5-C6-N7 173°; C5-C6-N7-O8 -113°; C5-C6-C9-C10 -66°, 0.031
- 5: C1-O2-C3-O4 -1°; O2-C3-C5-C6 -53°; C3-C5-C6-N7 179°; C5-C6-N7-O8 5°; C5-C6-C9-C10 -63°, 0.050

## COC(=O)C[C@@H]([SiH3])N=O

- 1: C1-O2-C3-O4 1°; O2-C3-C5-C6 156°; C3-C5-C6-Si7 176°; C5-C6-N8-O9 -10°, 0.000
- 2: C1-O2-C3-O4 -2°; O2-C3-C5-C6 -28°; C3-C5-C6-Si7 -178°; C5-C6-N8-O9 -10°, 0.045
- 3: C1-O2-C3-O4 0°; O2-C3-C5-C6 65°; C3-C5-C6-Si7 66°; C5-C6-N8-O9 -12°, 0.067
- 4: C1-O2-C3-O4 -1°; O2-C3-C5-C6 -19°; C3-C5-C6-Si7 -178°; C5-C6-N8-O9 149°, 0.097
- 5: C1-O2-C3-O4 1°; O2-C3-C5-C6 -169°; C3-C5-C6-Si7 77°; C5-C6-N8-O9 149°, 0.098

## CO[C@@H](CC#N)N=O

- 1: C1-O2-C3-C4 170°; O2-C3-C4-C5 -67°; O2-C3-N7-O8 174°, 0.000
- 2: C1-O2-C3-C4 175°; O2-C3-C4-C5 -174°; O2-C3-N7-O8 142°, 0.023
- 3: C1-O2-C3-C4 172°; O2-C3-C4-C5 59°; O2-C3-N7-O8 176°, 0.049
- 4: C1-O2-C3-C4 -51°; O2-C3-C4-C5 77°; O2-C3-N7-O8 0°, 0.117
- 5: C1-O2-C3-C4 -50°; O2-C3-C4-C5 -164°; O2-C3-N7-O8 4°, 0.135